Geometry and vibrations of CC(C)C/N=C/[S@](C)=O, C6H13NOS, computed (isolated molecules, Å, at the energy minimum):

Vibrational wavenumbers, cm⁻¹: 23, 57, 71, 116, 167, 209, 224, 254, 267, 269, 321, 370, 373, 410, 446, 528, 688, 811, 834, 909, 932, 935, 952, 966, 981, 989, 1052, 1110, 1161, 1181, 1205, 1265, 1296, 1323, 1329, 1375, 1394, 1408, 1424, 1454, 1470, 1491, 1497, 1502, 1512, 1519, 1689, 2977, 3027, 3028, 3030, 3045, 3050, 3075, 3101, 3106, 3116, 3122, 3162, 3168
Zero-point energy: 116.9 kcal/mol
Entropy at 298.15 K (vibrations below 60 cm^-1 counted as 60): 445.4 J/(mol K)
Rotational constants (GHz): 3.585, 0.535, 0.510

22
CC(C)C/N=C/[S@](C)=O C6H13NOS
C -2.4427 1.0493 -1.6377
C -1.5825 0.1122 -0.8006
C -1.1224 -1.0850 -1.6205
C -0.3917 0.8827 -0.2390
N 0.3773 0.0555 0.6788
C 1.5913 -0.1428 0.4133
S 2.6234 -1.2219 1.4278
C 2.1777 -0.4762 2.9992
O 4.0210 -0.8434 1.1146
H -1.8754 1.4361 -2.4863
H -3.3130 0.5261 -2.0319
H -2.7948 1.8985 -1.0521
H -2.1680 -0.2465 0.0492
H -1.9771 -1.6256 -2.0257
H -0.5061 -0.7564 -2.4605
H -0.5365 -1.7799 -1.0211
H 0.2314 1.2528 -1.0643
H -0.7539 1.7415 0.3283
H 2.1430 0.2500 -0.4486
H 2.5282 0.5533 2.9999
H 2.6741 -1.0527 3.7751
H 1.0965 -0.5274 3.1020